## Calculated bond dissociation enthalpy by substituent (gas phase, 298.15 K, ±0.02 eV)

| substituent | molecule | product | bond dissociation enthalpy (eV) |
| --- | --- | --- | --- |
| dihydroxyboryl | NCc1cccc(B(O)O)c1 | NCc1cc[c]c(B(O)O)c1 + [H] | 4.786 |
| dimethylamino | CN(C)c1cccc(CN)c1 | CN(C)c1[c]ccc(CN)c1 + [H] | 4.827 |
| 4-aminophenyl | NCc1cccc(-c2ccc(N)cc2)c1 | NCc1cc[c]c(-c2ccc(N)cc2)c1 + [H] | 4.882 |
| phenyl | NCc1cccc(-c2ccccc2)c1 | NCc1cc[c]c(-c2ccccc2)c1 + [H] | 4.888 |
| H | NCc1ccccc1 (aminomethylbenzene) | NCc1cc[c]cc1 + [H] | 4.890 |
| benzyl | NCc1cccc(Cc2ccccc2)c1 | NCc1cc[c]c(Cc2ccccc2)c1 + [H] | 4.894 |
| 2-furyl | NCc1cccc(-c2ccco2)c1 | NCc1cc[c]c(-c2ccco2)c1 + [H] | 4.896 |
| mercapto | NCc1cccc(S)c1 | NCc1cc[c]c(S)c1 + [H] | 4.899 |
| methoxy | COc1cccc(CN)c1 | COc1[c]ccc(CN)c1 + [H] | 4.906 |
| amino | NCc1cccc(N)c1 | NCc1cc[c]c(N)c1 + [H] | 4.915 |
| formyl | NCc1cccc(C=O)c1 | NCc1cc[c]c(C=O)c1 + [H] | 4.919 |
| hydroxy | NCc1cccc(O)c1 | NCc1cc[c]c(O)c1 + [H] | 4.940 |
| carboxy | NCc1cccc(C(=O)O)c1 | NCc1cc[c]c(C(=O)O)c1 + [H] | 4.943 |
| chloro | NCc1cccc(Cl)c1 | NCc1cc[c]c(Cl)c1 + [H] | 4.970 |
| fluoro | NCc1cccc(F)c1 | NCc1cc[c]c(F)c1 + [H] | 5.002 |
| nitro | NCc1cccc([N+](=O)[O-])c1 | NCc1cc[c]c([N+](=O)[O-])c1 + [H] | 5.016 |